# Conformers, computed (gas phase, atoms numbered as in the SMILES, hydrogens last, from a machine-learned potential, ±0.1 kcal/mol)

## C[C@@]1(OCCBr)CC[C@H]([Si](C)(C)C)[C@@H]1Cc1cc(Cl)cc(N)c1N

| conformer | shape | energy above the lowest (kcal/mol) |
| --- | --- | --- |
| 1 | C1-C2-O3-C4 56°; C2-O3-C4-C5 -173°; O3-C4-C5-Br6 64°; C8-C9-Si10-C11 -62°; C9-C14-C15-C16 75° | 0.00 |
| 2 | C1-C2-O3-C4 73°; C2-O3-C4-C5 -154°; O3-C4-C5-Br6 -60°; C8-C9-Si10-C11 65°; C9-C14-C15-C16 65° | 2.34 |
| 3 | C1-C2-O3-C4 41°; C2-O3-C4-C5 69°; O3-C4-C5-Br6 175°; C8-C9-Si10-C11 180°; C9-C14-C15-C16 162°; hydrogen bond N24-H···O3 2.22 Å | 2.96 |
| 4 | C1-C2-O3-C4 -63°; C2-O3-C4-C5 179°; O3-C4-C5-Br6 -68°; C8-C9-Si10-C11 54°; C9-C14-C15-C16 98° | 3.27 |
| 5 | C1-C2-O3-C4 55°; C2-O3-C4-C5 173°; O3-C4-C5-Br6 179°; C8-C9-Si10-C11 79°; C9-C14-C15-C16 160° | 3.84 |

## C[C@@]1(OCCBr)CC[C@H]([Si](C)(C)C)[C@H]1Cc1cc(Cl)cc(N)c1N

| conformer | shape | energy above the lowest (kcal/mol) |
| --- | --- | --- |
| 1 | C1-C2-O3-C4 60°; C2-O3-C4-C5 170°; O3-C4-C5-Br6 180°; C8-C9-Si10-C11 -172°; C9-C14-C15-C16 -77° | 0.00 |
| 2 | C1-C2-O3-C4 58°; C2-O3-C4-C5 -105°; O3-C4-C5-Br6 -59°; C8-C9-Si10-C11 62°; C9-C14-C15-C16 -85° | 0.96 |
| 3 | C1-C2-O3-C4 60°; C2-O3-C4-C5 180°; O3-C4-C5-Br6 -64°; C8-C9-Si10-C11 -53°; C9-C14-C15-C16 169° | 1.39 |
| 4 | C1-C2-O3-C4 172°; C2-O3-C4-C5 164°; O3-C4-C5-Br6 180°; C8-C9-Si10-C11 -55°; C9-C14-C15-C16 -168° | 1.60 |
| 5 | C1-C2-O3-C4 54°; C2-O3-C4-C5 171°; O3-C4-C5-Br6 62°; C8-C9-Si10-C11 -53°; C9-C14-C15-C16 -81° | 3.12 |

## C[C@@]1(OCc2cccc3ccccc23)CCCCCN1

| conformer | shape | energy above the lowest (kcal/mol) |
| --- | --- | --- |
| 1 | C1-C2-O3-C4 -58°; C2-O3-C4-C5 -166°; O3-C4-C5-C6 113° | 0.00 |
| 2 | C1-C2-O3-C4 -58°; C2-O3-C4-C5 -161°; O3-C4-C5-C6 -1° | 0.02 |
| 3 | C1-C2-O3-C4 -65°; C2-O3-C4-C5 85°; O3-C4-C5-C6 -127° | 0.08 |
| 4 | C1-C2-O3-C4 -159°; C2-O3-C4-C5 -81°; O3-C4-C5-C6 128° | 1.70 |
| 5 | C1-C2-O3-C4 -56°; C2-O3-C4-C5 107°; O3-C4-C5-C6 6° | 2.94 |

## C[C@@]1(OCc2ccns2)CCC[C@H]1CCO

| conformer | shape | energy above the lowest (kcal/mol) |
| --- | --- | --- |
| 1 | C1-C2-O3-C4 65°; C2-O3-C4-C5 127°; O3-C4-C5-C6 54°; C12-C13-C14-C15 -168°; C13-C14-C15-O16 -71°; hydrogen bond O16-H···O3 1.83 Å | 0.00 |
| 2 | C1-C2-O3-C4 180°; C2-O3-C4-C5 95°; O3-C4-C5-C6 -141°; C12-C13-C14-C15 -70°; C13-C14-C15-O16 -60° | 0.16 |
| 3 | C1-C2-O3-C4 66°; C2-O3-C4-C5 179°; O3-C4-C5-C6 -1°; C12-C13-C14-C15 -176°; C13-C14-C15-O16 58° | 1.71 |
| 4 | C1-C2-O3-C4 -36°; C2-O3-C4-C5 -70°; O3-C4-C5-C6 125°; C12-C13-C14-C15 -61°; C13-C14-C15-O16 -57° | 1.77 |
| 5 | C1-C2-O3-C4 60°; C2-O3-C4-C5 172°; O3-C4-C5-C6 58°; C12-C13-C14-C15 -67°; C13-C14-C15-O16 -180° | 2.37 |